**Proton affinities (calculated, isolated molecules, 298.15 K, from a machine-learned potential, ±0.02 eV)**

COC(=O)C(Nc1ccc([N+](=O)[O-])cc1)C(=O)O:

ion formed                                    atom  proton affinity (eV)
COC(=O)C([NH2+]c1ccc([N+](=O)[O-])cc1)C(=O)O  N     9.127
COC(=O)C(Nc1ccc([N+](=O)[O-])cc1)C(O)=[OH+]   O     8.597
COC(=[OH+])C(Nc1ccc([N+](=O)[O-])cc1)C(=O)O   O     8.553

NCOCCc1ccccc1:

ion formed          atom  proton affinity (eV)
[NH3+]COCCc1ccccc1  N     9.736
NC[OH+]CCc1ccccc1   O     9.088

CC(=O)CC(N)CC(=O)O:

ion formed               atom  proton affinity (eV)
CC(=O)CC([NH3+])CC(=O)O  N     9.951

CSc1cc(CO)on1:

ion formed          atom  proton affinity (eV)
CSc1cc(CO)o[nH+]1   N     9.215
C[SH+]c1cc(CO)on1   S     8.282
CSc1cc(C[OH2+])on1  O     7.892